**Bond strengths, calculated (gas phase, 298.15 K, ±0.02 eV)**

C=C(O)COC=CB(O)O

bond: radicals formed; bond dissociation enthalpy (eV)
- C-O: C=[C]COC=CB(O)O + hydroxyl radical, [OH]; 4.803
- C-C: C=[C]O + [CH2]OC=CB(O)O; 4.281
- C-O: [CH2]C(=C)O + [O]C=CB(O)O; 2.161
- C-O: C=C(O)C[O] + [CH]=CB(O)O; 4.356
- C-B: [CH]=COCC(=C)O + O[B]O; 5.224
- B-O: C=C(O)COC=C[B]O + hydroxyl radical, [OH]; 6.474
- C-H: [CH]=C(O)COC=CB(O)O + hydrogen atom, [H]; 4.941
- O-H: C=C([O])COC=CB(O)O + hydrogen atom, [H]; 3.761
- C-H: C=C(O)[CH]OC=CB(O)O + hydrogen atom, [H]; 3.708
- C-H: C=C(O)CO[C]=CB(O)O + hydrogen atom, [H]; 4.633
- C-H: C=C(O)COC=[C]B(O)O + hydrogen atom, [H]; 4.625
- O-H: C=C(O)COC=CB([O])O + hydrogen atom, [H]; 5.025

CC(=O)OCOC(=O)CBr

- C-C: methyl radical, [CH3] + O=[C]OCOC(=O)CBr; 4.132
- C-O: acetyl radical, C[C]=O + [O]COC(=O)CBr; 4.193
- C-O: CC([O])=O + [CH2]OC(=O)CBr; 3.898
- C-O: [CH2]OC(C)=O + [O]C(=O)CBr; 3.927
- C-O: CC(=O)OC[O] + O=[C]CBr; 4.084
- C-C: CC(=O)OCO[C]=O + [CH2]Br; 3.875
- C-Br: [CH2]C(=O)OCOC(C)=O + bromine atom, [Br]; 2.722
- C-H: [CH2]C(=O)OCOC(=O)CBr + hydrogen atom, [H]; 4.279
- C-H: CC(=O)O[CH]OC(=O)CBr + hydrogen atom, [H]; 4.391
- C-H: CC(=O)OCOC(=O)[CH]Br + hydrogen atom, [H]; 4.035

CC(=O)Oc1cccnc1N

- C-C: methyl radical, [CH3] + Nc1ncccc1O[C]=O; 4.066
- C-O: acetyl radical, C[C]=O + Nc1ncccc1[O]; 2.895
- C-O: CC([O])=O + Nc1[c]cccn1; 4.332
- C-N: CC(=O)Oc1[c]nccc1 + amino radical, [NH2]; 4.615
- C-H: [CH2]C(=O)Oc1cccnc1N + hydrogen atom, [H]; 4.272
- C-H: CC(=O)Oc1[c]ccnc1N + hydrogen atom, [H]; 4.923
- C-H: CC(=O)Oc1c[c]cnc1N + hydrogen atom, [H]; 4.963
- C-H: CC(=O)Oc1cc[c]nc1N + hydrogen atom, [H]; 4.691
- N-H: CC(=O)Oc1cccnc1[NH] + hydrogen atom, [H]; 4.125

C=Cc1ccc(C(N)=O)[nH]1

- C-C: vinyl radical, [CH]=C + NC(=O)c1cc[c][nH]1; 5.424
- C-C: C=Cc1cc[c][nH]1 + N[C]=O; 4.877
- C-N: C=Cc1ccc([C]=O)[nH]1 + amino radical, [NH2]; 4.319
- C-H: [CH]=Cc1ccc(C(N)=O)[nH]1 + hydrogen atom, [H]; 4.825
- C-H: C=[C]c1ccc(C(N)=O)[nH]1 + hydrogen atom, [H]; 4.513
- C-H: C=Cc1[c]cc(C(N)=O)[nH]1 + hydrogen atom, [H]; 5.183
- C-H: C=Cc1c[c]c(C(N)=O)[nH]1 + hydrogen atom, [H]; 5.152
- N-H: C=Cc1ccc(C([NH])=O)[nH]1 + hydrogen atom, [H]; 4.787
- N-H: C=CC1=CC=C(C(N)=O)[N]1 + hydrogen atom, [H]; 3.870

COC(O)(Cc1cccs1)Oc1ccccc1

- C-O: methyl radical, [CH3] + [O]C(O)(Cc1cccs1)Oc1ccccc1; 3.851
- C-O: methoxy radical, C[O] + O[C](Cc1cccs1)Oc1ccccc1; 4.069
- C-O: CO[C](Cc1cccs1)Oc1ccccc1 + hydroxyl radical, [OH]; 4.455
- C-C: CO[C](O)Oc1ccccc1 + [CH2]c1cccs1; 3.321
- C-C: [CH2]C(O)(OC)Oc1ccccc1 + [c]1cccs1; 4.827
- C-O: CO[C](O)Cc1cccs1 + phenoxy radical, [O]c1ccccc1; 3.213
- C-O: COC([O])(O)Cc1cccs1 + phenyl radical, [c]1ccccc1; 4.531
- C-H: [CH2]OC(O)(Cc1cccs1)Oc1ccccc1 + hydrogen atom, [H]; 4.296
- O-H: COC([O])(Cc1cccs1)Oc1ccccc1 + hydrogen atom, [H]; 4.885
- C-H: COC(O)([CH]c1cccs1)Oc1ccccc1 + hydrogen atom, [H]; 3.896
- C-H: COC(O)(Cc1[c]ccs1)Oc1ccccc1 + hydrogen atom, [H]; 5.008
- C-H: COC(O)(Cc1c[c]cs1)Oc1ccccc1 + hydrogen atom, [H]; 5.006
- C-H: COC(O)(Cc1cc[c]s1)Oc1ccccc1 + hydrogen atom, [H]; 5.101
- C-H: COC(O)(Cc1cccs1)Oc1[c]cccc1 + hydrogen atom, [H]; 4.892
- C-H: COC(O)(Cc1cccs1)Oc1c[c]ccc1 + hydrogen atom, [H]; 4.873
- C-H: COC(O)(Cc1cccs1)Oc1cc[c]cc1 + hydrogen atom, [H]; 4.922

Nc1ccc(C(F)F)[nH]1

- C-N: amino radical, [NH2] + FC(F)c1cc[c][nH]1; 4.735
- C-C: Nc1cc[c][nH]1 + F[CH]F; 4.962
- C-F: Nc1ccc([CH]F)[nH]1 + fluorine atom, [F]; 4.645
- N-H: [NH]c1ccc(C(F)F)[nH]1 + hydrogen atom, [H]; 3.486
- C-H: Nc1[c]cc(C(F)F)[nH]1 + hydrogen atom, [H]; 5.211
- C-H: Nc1c[c]c(C(F)F)[nH]1 + hydrogen atom, [H]; 5.176
- C-H: Nc1ccc([C](F)F)[nH]1 + hydrogen atom, [H]; 4.105
- N-H: NC1=CC=C(C(F)F)[N]1 + hydrogen atom, [H]; 3.534